# Enthalpies of isomers (calculated, gas phase, 298.15 K)

## C5H10N2 (±0.17 kcal/mol)

isomer: enthalpy above the lowest of these (kcal/mol)
C=CCC/N=C\N: 1.6
C=CCC/N=C/N: 0.0

## C15H15NO (±0.3 kcal/mol)

NC/C=C\c1cccc(Oc2ccccc2)c1: 1.6
NC/C=C/c1cccc(Oc2ccccc2)c1: 0.0

## C4H9NOS (±0.17 kcal/mol)

COC[C@H]1C[N@@]1S: 1.5
COC[C@H]1C[N@]1S: 0.0

## C6H4ClF3O (±0.2 kcal/mol)

C=C/C=C(\C(=O)Cl)C(F)(F)F: 0.1
C=C/C=C(/C(=O)Cl)C(F)(F)F: 0.0

## C4H7FO4 (±0.4 kcal/mol)

O=C(O)C(O)(O)CCF: 1.0
CC(=O)OC(O)(O)CF: 0.0

## C8H12N4O2 (±0.2 kcal/mol)

CN[C@@H]1C[C@@H](NC(=O)c2cnon2)C1: 1.0
CN[C@@H]1C[C@H](NC(=O)c2cnon2)C1: 0.0